Computed reaction energies (gas phase, 298.15 K, ±0.4 to 1 kcal/mol):

reaction	ΔH (kcal/mol)	ΔG (kcal/mol)
COCCN(CO)C(=O)O + water (O) ⇌ COCCN(C=O)CO + hydrogen peroxide (OO)	80.1	79.4
COC(Cl)CN(C=O)CO + hydrogen chloride (Cl) ⇌ COCCN(C=O)CO + chlorine (ClCl)	32.9	32.2
COCCN(C=O)C=O + hydrogen ([H][H]) ⇌ COCCN(C=O)CO	-11.6	-2.5
CCOC + CN(C=O)CO ⇌ COCCN(C=O)CO + methane (C)	-7.3	-4.2
CC(Cl)(Cl)C1CO1 ⇌ C=C(Cl)C1CO1 + hydrogen chloride (Cl)	13.7	2.8
OCC(Cl)C1CO1 ⇌ C=C(Cl)C1CO1 + water (O)	9.5	-1.7
CC(Cl)C1CO1 ⇌ C=C(Cl)C1CO1 + hydrogen ([H][H])	31.2	22.6
C=C(Cl)C1OC1Cl + hydrogen chloride (Cl) ⇌ C=C(Cl)C1CO1 + chlorine (ClCl)	30.0	29.6
NCCCc1cc(F)cc(Cl)c1 + hydrogen chloride (Cl) ⇌ NCCCc1cccc(F)c1 + chlorine (ClCl)	29.2	28.6
NCCCc1cc(F)ccc1[N+](=O)[O-] + water (O) ⇌ NCCCc1cccc(F)c1 + nitric acid (O[N+](=O)[O-])	28.4	26.4
NCCCc1ccc([N+](=O)[O-])c(F)c1 + water (O) ⇌ NCCCc1cccc(F)c1 + nitric acid (O[N+](=O)[O-])	24.4	22.9
NCCCc1ccc(Cl)c(F)c1 + hydrogen chloride (Cl) ⇌ NCCCc1cccc(F)c1 + chlorine (ClCl)	27.0	26.4
O=[N+]([O-])C(=S)CCl + hydrogen chloride (Cl) ⇌ CC(=S)[N+](=O)[O-] + chlorine (ClCl)	23.1	22.8
ethane (CC) + O=[N+]([O-])C=S ⇌ CC(=S)[N+](=O)[O-] + methane (C)	-9.1	-7.9
NC(=O)c1nc([N+](=O)[O-])[nH]c1Cl + hydrogen chloride (Cl) ⇌ NC(=O)c1c[nH]c([N+](=O)[O-])n1 + chlorine (ClCl)	23.2	22.9
NC(=O)c1c[nH]c(N)n1 + 2 water (O) ⇌ NC(=O)c1c[nH]c([N+](=O)[O-])n1 + 3 hydrogen ([H][H])	116.4	113.5
ammonia (N) + O=C(O)c1c[nH]c([N+](=O)[O-])n1 ⇌ NC(=O)c1c[nH]c([N+](=O)[O-])n1 + water (O)	-5.3	-5.7
NC(=O)c1nc([N+](=O)[O-])[nH]c1[N+](=O)[O-] + water (O) ⇌ NC(=O)c1c[nH]c([N+](=O)[O-])n1 + nitric acid (O[N+](=O)[O-])	16.1	14.8
C=CC1CCCCC1CNc1conc1Cl + hydrogen chloride (Cl) ⇌ C=CC1CCCCC1CNc1cnoc1 + chlorine (ClCl)	27.3	27.0
CC(Br)C1CCCCC1CNc1cnoc1 ⇌ C=CC1CCCCC1CNc1cnoc1 + hydrogen bromide (Br)	12.7	1.1
C=CC1CCCCC1CNc1conc1[N+](=O)[O-] + water (O) ⇌ C=CC1CCCCC1CNc1cnoc1 + nitric acid (O[N+](=O)[O-])	24.4	22.2
OCCC1CCCCC1CNc1cnoc1 ⇌ C=CC1CCCCC1CNc1cnoc1 + water (O)	4.9	-6.1
CC=CCCl + chloromethane (CCl) ⇌ ClCC=CCCl + methane (C)	-2.8	-1.6
ClCC=CC(Cl)Cl + hydrogen chloride (Cl) ⇌ ClCC=CCCl + chlorine (ClCl)	26.2	25.6
ClCCC(Cl)CCl ⇌ ClCC=CCCl + hydrogen chloride (Cl)	16.7	5.4
ClCCC(Br)CCl ⇌ ClCC=CCCl + hydrogen bromide (Br)	18.8	7.4
C=CC(OCC(O)C(N)=O)c1ccco1 ⇌ C=CC(OC=CC(N)=O)c1ccco1 + water (O)	9.1	-3.1
NC(=O)C=COC(CCO)c1ccco1 ⇌ C=CC(OC=CC(N)=O)c1ccco1 + water (O)	11.3	0.0
CC(Br)C(OC=CC(N)=O)c1ccco1 ⇌ C=CC(OC=CC(N)=O)c1ccco1 + hydrogen bromide (Br)	19.7	8.9
C=CC(OC(Br)C(Br)C(N)=O)c1ccco1 ⇌ C=CC(OC=CC(N)=O)c1ccco1 + bromine (BrBr)	22.7	10.5
C=C(C=Cc1ccc(Cl)s1)C(=O)O + hydrogen chloride (Cl) ⇌ C=C(C=Cc1cccs1)C(=O)O + chlorine (ClCl)	25.6	25.1
C=C(C(=O)O)C(Cl)Cc1cccs1 ⇌ C=C(C=Cc1cccs1)C(=O)O + hydrogen chloride (Cl)	8.7	-2.6
C=CC=Cc1cccs1 + acetic acid (CC(=O)O) ⇌ C=C(C=Cc1cccs1)C(=O)O + methane (C)	-2.1	1.1
C=C(C=Cc1sccc1[N+](=O)[O-])C(=O)O + water (O) ⇌ C=C(C=Cc1cccs1)C(=O)O + nitric acid (O[N+](=O)[O-])	27.0	25.8
CCC(N)P(C[N+](=O)[O-])c1sncc1[N+](=O)[O-] + water (O) ⇌ CCC(N)P(C[N+](=O)[O-])c1ccns1 + nitric acid (O[N+](=O)[O-])	27.2	25.0
ethane (CC) + CC(N)P(C[N+](=O)[O-])c1ccns1 ⇌ CCC(N)P(C[N+](=O)[O-])c1ccns1 + methane (C)	-2.7	-2.0
CCC(N)P(C[N+](=O)[O-])c1cc([N+](=O)[O-])ns1 + water (O) ⇌ CCC(N)P(C[N+](=O)[O-])c1ccns1 + nitric acid (O[N+](=O)[O-])	24.9	23.6
CCC(N)P(C[N+](=O)[O-])c1cc(Cl)ns1 + hydrogen chloride (Cl) ⇌ CCC(N)P(C[N+](=O)[O-])c1ccns1 + chlorine (ClCl)	27.5	26.7
CC(Br)c1cc2cccc(Cl)c2[nH]1 ⇌ C=Cc1cc2cccc(Cl)c2[nH]1 + hydrogen bromide (Br)	15.6	4.5
OCCc1cc2cccc(Cl)c2[nH]1 ⇌ C=Cc1cc2cccc(Cl)c2[nH]1 + water (O)	7.6	-3.9
CCc1cc2cccc(Cl)c2[nH]1 ⇌ C=Cc1cc2cccc(Cl)c2[nH]1 + hydrogen ([H][H])	27.2	18.7
ethylene (C=C) + Cc1cc2cccc(Cl)c2[nH]1 ⇌ C=Cc1cc2cccc(Cl)c2[nH]1 + methane (C)	-7.6	-6.5
O=C(S)CC(Cl)CO + hydrogen chloride (Cl) ⇌ O=C(S)CCCO + chlorine (ClCl)	30.7	30.3
C=CCC(=O)S + water (O) ⇌ O=C(S)CCCO	-10.4	1.4
O=C(S)CCC(O)Cl + hydrogen chloride (Cl) ⇌ O=C(S)CCCO + chlorine (ClCl)	34.5	33.7
O=CCCC(=O)S + hydrogen ([H][H]) ⇌ O=C(S)CCCO	-16.8	-7.7